Bond lengths and angles of c1ncc(CN[C@@H]2CNC[C@H]3CCCC[C@@H]3C2)nn1 (calculated, gas phase, atoms numbered as in the SMILES, hydrogens last):

bond     length (Å)
C1:N2    1.343
N2:C3    1.318
C3:C4    1.403
C4-C5    1.500
C5-N6    1.456
N6-C7    1.464
C7-C8    1.524
C8-N9    1.456
N9-C10   1.460
C10-C11  1.534
C11-C12  1.527
C12-C13  1.525
C13-C14  1.525
C14-C15  1.525
C15-C16  1.528
C16-C17  1.531
C4:N18   1.325
N18:N19  1.339
N19:C1   1.323
C17-C7   1.531
C16-C11  1.531

angle       value (degrees)
N2-C1-N19   127.1
C1-N2-C3    114.2
N2-C3-C4    121.1
C3-C4-C5    121.4
C3-C4-N18   120.9
C5-C4-N18   117.7
C4-C5-N6    109.2
C5-N6-C7    114.8
N6-C7-C8    106.4
N6-C7-C17   113.8
C8-C7-C17   114.0
C7-C8-N9    113.8
C8-N9-C10   113.1
N9-C10-C11  113.5